# Bond dissociation enthalpy by substituent, calculated (gas phase, 298.15 K, ±0.02 eV)

substituent: molecule; product; bond dissociation enthalpy (eV)
H: C=CCNC(N)=O; C=CCN[C]=O + [NH2]; 4.197
methylsulfonyl: C=CCNC(=O)NS(C)(=O)=O; C=CCN[C]=O + CS([NH])(=O)=O; 4.143
ethyl: C=CCNC(=O)NCC; C=CCN[C]=O + CC[NH]; 4.063
silyl: C=CCNC(=O)N[SiH3]; C=CCN[C]=O + [NH][SiH3]; 4.485
oxiranyl: C=CCNC(=O)NC1CO1; C=CCN[C]=O + [NH]C1CO1; 3.958
4-fluorophenyl: C=CCNC(=O)Nc1ccc(F)cc1; C=CCN[C]=O + [NH]c1ccc(F)cc1; 3.472
fluoromethyl: C=CCNC(=O)NCF; C=CCN[C]=O + [NH]CF; 4.082
benzyl: C=CCNC(=O)NCc1ccccc1; C=CCN[C]=O + [NH]Cc1ccccc1; 4.111

methoxy: COCc1cccc(P(=O)(O)O)c1; COCc1c[c]cc(P(=O)(O)O)c1 + [H]; 4.891
methoxycarbonyl: COC(=O)Cc1cccc(P(=O)(O)O)c1; COC(=O)Cc1c[c]cc(P(=O)(O)O)c1 + [H]; 4.900
H: Cc1cccc(P(=O)(O)O)c1; Cc1c[c]cc(P(=O)(O)O)c1 + [H]; 4.891
benzyl: O=P(O)(O)c1cccc(CCc2ccccc2)c1; O=P(O)(O)c1c[c]cc(CCc2ccccc2)c1 + [H]; 4.884
acetyl: CC(=O)Cc1cccc(P(=O)(O)O)c1; CC(=O)Cc1c[c]cc(P(=O)(O)O)c1 + [H]; 4.900
carboxy: O=C(O)Cc1cccc(P(=O)(O)O)c1; O=C(O)Cc1c[c]cc(P(=O)(O)O)c1 + [H]; 4.902
hydroxy: O=P(O)(O)c1cccc(CO)c1; O=P(O)(O)c1c[c]cc(CO)c1 + [H]; 4.894
acetoxy: CC(=O)OCc1cccc(P(=O)(O)O)c1; CC(=O)OCc1c[c]cc(P(=O)(O)O)c1 + [H]; 4.902

cyclobutyl: N#CCC(=O)CC(=O)C1CCC1; N#CCC(=O)[CH]C(=O)C1CCC1 + [H]; 4.072
H: N#CCC(=O)CC=O; N#CCC(=O)[CH]C=O + [H]; 3.974
hydroxy: N#CCC(=O)CC(=O)O; N#CCC(=O)[CH]C(=O)O + [H]; 4.085
acetoxy: CC(=O)OC(=O)CC(=O)CC#N; CC(=O)OC(=O)[CH]C(=O)CC#N + [H]; 4.086
methylsulfonyl: CS(=O)(=O)C(=O)CC(=O)CC#N; CS(=O)(=O)C(=O)[CH]C(=O)CC#N + [H]; 4.072
silyl: N#CCC(=O)CC(=O)[SiH3]; N#CCC(=O)[CH]C(=O)[SiH3] + [H]; 4.005